Computed proton affinities of CC#CCC(N)(O)OC (gas phase, 298.15 K, machine-learned potential, ±0.5 kcal/mol)

| ion formed | atom | proton affinity (kcal/mol) |
| --- | --- | --- |
| CC#CCC([NH3+])(O)OC | N | 220.9 |